Isomers, calculated (isolated molecules, 298.15 K)

C21H30OSi (±0.014 eV):

| isomer | enthalpy above the lowest of these (eV) |
| --- | --- |
| CC[C@@H](CO)c1cc([C@H](C)c2ccccc2)ccc1[Si](C)(C)C | 0.006 |
| CC[C@@H](CO)c1cc([C@@H](C)c2ccccc2)ccc1[Si](C)(C)C | 0.000 |

C11H18BrNO2 (±0.03 eV):

| isomer | enthalpy above the lowest of these (eV) |
| --- | --- |
| C#CN(C)[C@@H]1[C@@H](Br)[C@H](OC)C[C@H]1OCC | 0.103 |
| C#CCC(C)(C)[C@@H](OCC)[C@H]1N[C@@]1(O)Br | 0.000 |

C5H5NO3S (±0.02 eV):

| isomer | enthalpy above the lowest of these (eV) |
| --- | --- |
| O=[N+]([O-])OCc1cccs1 | 4.166 |
| COc1cscc1[N+](=O)[O-] | 3.662 |
| COC(=O)c1cc(S)no1 | 1.554 |
| CC(=O)Oc1cc(S)no1 | 1.425 |
| CSc1cc(C(=O)O)no1 | 1.162 |
| CSc1coc(C(=O)O)n1 | 0.242 |
| CSc1nc(C(=O)O)co1 | 0.011 |
| CC(=O)Oc1nc(O)cs1 | 0.000 |

C7H10N2 (±0.008 eV):

| isomer | enthalpy above the lowest of these (eV) |
| --- | --- |
| C=C(C)C/C(C#N)=N\C | 0.140 |
| C=C(C)C/C(C#N)=N/C | 0.000 |

C10H14OS (±0.01 eV):

| isomer | enthalpy above the lowest of these (eV) |
| --- | --- |
| CS[C@H]1C=C[C@H](CC(C)=O)C=C1 | 0.000 |
| CS[C@H]1C=C[C@@H](CC(C)=O)C=C1 | 0.000 |

C8H10O3 (±0.02 eV):

| isomer | enthalpy above the lowest of these (eV) |
| --- | --- |
| O[C@@H](C[C@H]1CO1)c1ccco1 | 1.130 |
| CC(=O)OCC(=C=O)C1CC1 | 0.624 |
| COCCC(=O)c1ccco1 | 0.423 |
| O=C=C(CCC(=O)O)C1CC1 | 0.300 |
| C=CCCC(=C=O)C(=O)OC | 0.273 |
| O=C=C(CC1CCC1)C(=O)O | 0.000 |

C10H17ClN2O2 (±0.03 eV):

| isomer | enthalpy above the lowest of these (eV) |
| --- | --- |
| O=[N+]([O-])[C@@H]1[C@@H]2CCCCN[C@@H]2CC[C@H]1Cl | 4.059 |
| CC(=O)NC1(NC(C)=O)CCC[C@@H](Cl)C1 | 0.000 |

C9H9F2N (±0.01 eV):

| isomer | enthalpy above the lowest of these (eV) |
| --- | --- |
| FCC/N=C\c1ccc(F)cc1 | 0.246 |
| FCC/N=C/c1ccc(F)cc1 | 0.000 |